**Calculated enthalpies of isomers (isolated molecules, 298.15 K)**

**C14H26N2O2S (±0.8 kcal/mol)**

isomer	relative enthalpy (kcal/mol)
CC(=O)N[C@@H]1CC[C@@H]([C@@](C)(S)CC(C)C)[C@@H]1/C=N/O	0.0
CC(C)(C)[C@@H]1CO[C@]2(S[C@@H]3CCNCO3)NCC[C@@H]12	7.2
CO[C@@H]1CSC[C@@H]1C[C@@H](/C=N\O)C[C@H]1CCCNC1	29.4

**C8H7N5O2 (±0.7 kcal/mol)**

isomer	relative enthalpy (kcal/mol)
O=C(O)n1ccnc1Cc1ncncn1	0.0
O=C(Nc1cnccn1)Nc1ccon1	33.1
Nc1cccc(C(=O)Oc2nn[nH]n2)c1	36.2
COC(=O)c1ncc2cnnnc2c1N	44.9
CC(=O)c1cnncc1Oc1ncn[nH]1	58.0
O=C(c1nnno1)n1ncc2c1CCC2	84.1
C=Cc1ncnc(COc2cnon2)n1	88.8
ONc1ocnc1/N=N/c1cccnc1	94.6
O/N=C/c1ccncc1Cc1nnno1	97.1
C(=C/c1onc2c1CCO2)/c1nnn[nH]1	99.4
C[C@@H](CC#N)NC(=O)C#Cc1nnno1	100.5
O/N=C/c1cc(Cc2nnon2)ccn1	107.4

**C8H15NO3 (±0.2 kcal/mol)**

isomer	relative enthalpy (kcal/mol)
COC(=O)[C@@H]1C[C@@H](N(C)C)CO1	0.0
COC(=O)[C@@H]1C[C@H](N(C)C)CO1	0.3

**C12H12O (±0.2 kcal/mol)**

isomer	relative enthalpy (kcal/mol)
C=CC/C=C/c1cccc(C=O)c1	0.0
C=CC/C=C\c1cccc(C=O)c1	1.0